**Tautomers (computed, isolated molecules, 298.15 K, from a machine-learned potential, ±0.6 kcal/mol)**

tautomer A	tautomer B	ΔH (A to B) (kcal/mol)	ΔG (A to B) (kcal/mol)	B at equilibrium (%)
Brc1ccc2nc(Cc3ccccc3)[nH]c2c1	Brc1ccc2[nH]c(Cc3ccccc3)nc2c1	0.1	0.1	46
Brc1ccc2nc(Cc3ccccc3)[nH]c2c1	Brc1ccc2c(c1)NC(=Cc1ccccc1)N2	16.5	16.3	<1
Brc1ccc2nc[nH]c2c1	Brc1ccc2[nH]cnc2c1	0.1	0.1	46
Brc1nc2ccc(-c3ccccc3)cc2[nH]1	Brc1nc2cc(-c3ccccc3)ccc2[nH]1	0.1	0.1	45
Brc1nc2ccc(Cc3ccccc3)cc2[nH]1	Brc1nc2cc(Cc3ccccc3)ccc2[nH]1	0.2	0.3	37
C#Cc1ccc2nc(-c3ccccc3)[nH]c2c1	C#Cc1ccc2[nH]c(-c3ccccc3)nc2c1	0.2	0.2	42
C#Cc1ccc2nc(Br)[nH]c2c1	C#Cc1ccc2[nH]c(Br)nc2c1	0.2	0.1	44
C#Cc1ccc2nc(C#N)[nH]c2c1	C#Cc1ccc2[nH]c(C#N)nc2c1	0.2	0.2	42
C#Cc1ccc2nc(C(C)=O)[nH]c2c1	C#Cc1ccc2nc(C(=C)O)[nH]c2c1	10.6	11.4	<1
C#Cc1ccc2nc(C(C)=O)[nH]c2c1	C#Cc1ccc2c(c1)=NC(C(C)=O)N=2	37.0	36.7	<1
C#Cc1ccc2nc(C(C)=O)[nH]c2c1	C#Cc1ccc2c(c1)=NC(C(=C)O)N=2	47.3	48.0	<1
C#Cc1ccc2nc(C(C)=O)[nH]c2c1	C#Cc1ccc2c(c1)=NC(=C(C)O)N=2	22.5	23.1	<1
C#Cc1ccc2nc(C(C)C)[nH]c2c1	C#Cc1ccc2[nH]c(C(C)C)nc2c1	0.2	0.1	45
C#Cc1ccc2nc(C(C)C)[nH]c2c1	C#Cc1ccc2c(c1)NC(=C(C)C)N2	20.5	18.8	<1
C#Cc1ccc2nc(C(N)=O)[nH]c2c1	C#Cc1ccc2[nH]c(C(N)=O)nc2c1	0.1	0.1	46
C#Cc1ccc2nc(C(N)=O)[nH]c2c1	C#Cc1ccc2c(c1)=NC(=C(N)O)N=2	23.1	23.6	<1
C#Cc1ccc2nc(C(N)=O)[nH]c2c1	C#Cc1ccc2[nH]c(C(=N)O)nc2c1	12.2	12.7	<1
C#Cc1ccc2nc(C(N)=O)[nH]c2c1	C#Cc1ccc2nc(C(=N)O)[nH]c2c1	12.1	12.6	<1
C#Cc1ccc2nc(C)[nH]c2c1	C#Cc1ccc2c(c1)NC(=C)N2	20.4	20.3	<1
C#Cc1ccc2nc(C)[nH]c2c1	C#Cc1ccc2[nH]c(C)nc2c1	0.2	0.2	41
C#Cc1ccc2nc(C3CC3)[nH]c2c1	C#Cc1ccc2[nH]c(C3CC3)nc2c1	0.2	0.1	47